Calculated reaction enthalpies from bond strengths (isolated molecules, 298.15 K, bond dissociation enthalpies in kcal/mol, ±0.5 kcal/mol)

CN(C)C1CCCC(N)C1 + ClCl → CN(C)C1CCC(Cl)C(N)C1 + Cl; broken C-H in CN(C)C1CCCC(N)C1 99.8, Cl-Cl in ClCl 57.8; formed C-Cl in CN(C)C1CCC(Cl)C(N)C1 87.5, H-Cl in Cl 103.0; ΔH 157.6 - 190.5 = -32.9 kcal/mol